**Bonds broken and formed, computed (isolated molecules, 298.15 K, bond dissociation enthalpies in kJ/mol, from a machine-learned potential, ±2 kJ/mol)**

C#CCCP(=O)(O)O + hydrogen sulfide (S) -> mercaptoacetylene (C#CS) + CCP(=O)(O)O; broken C-C in C#CCCP(=O)(O)O 521.7, S-H in hydrogen sulfide (S) 380.5; formed C-S in mercaptoacetylene (C#CS) 449.8, C-H in CCP(=O)(O)O 424.3; ΔH 902.2 - 874.1 = 28.1 kJ/mol